Relaxed molecules, computed positions (Å). Atoms in the order of the SMILES, hydrogens last

C[S@@](=O)c1nccc(-c2cccs2)n1

Bonds of each atom but hydrogen, with their lengths:
C1: S2 1.803, H15 1.086, H16 1.088, H17 1.087
S2: C1 1.803, O3 1.473, C4 1.818
O3: S2 1.473
C4: S2 1.818, N5 1.332, N14 1.317
N5: C4 1.332, C6 1.336
C6: N5 1.336, C7 1.386, H18 1.082
C7: C6 1.386, C8 1.394, H19 1.080
C8: C7 1.394, C9 1.456, N14 1.345
C9: C8 1.456, C10 1.374, S13 1.722
C10: C9 1.374, C11 1.415, H20 1.079
C11: C10 1.415, C12 1.367, H21 1.079
C12: C11 1.367, S13 1.708, H22 1.076
S13: C9 1.722, C12 1.708
N14: C4 1.317, C8 1.345

Angles: C1–S2–O3 107°, C1–S2–C4 94°, O3–S2–C4 109°, S2–C4–N5 115°, S2–C4–N14 116°, N5–C4–N14 129°, C4–N5–C6 114°, N5–C6–C7 123°, C6–C7–C8 117°, C7–C8–C9 123°, C7–C8–N14 121°, C9–C8–N14 116°, C8–C9–C10 126°, C8–C9–S13 123°, C10–C9–S13 111°, C9–C10–C11 113°, C10–C11–C12 112°, C11–C12–S13 112°, C9–S13–C12 92°, C4–N14–C8 116°

22
C[S@@](=O)c1nccc(-c2cccs2)n1
C 1.527 3.076 2.020
S 2.349 1.504 1.700
O 1.976 0.586 2.790
C 1.332 1.117 0.244
N 1.494 1.947 -0.785
C 0.785 1.627 -1.871
C -0.045 0.518 -1.920
C -0.122 -0.277 -0.777
C -0.950 -1.471 -0.687
C -1.065 -2.298 0.404
C -1.956 -3.374 0.177
C -2.500 -3.347 -1.077
S -1.936 -2.017 -1.989
N 0.587 0.034 0.323
H 2.026 3.510 2.882
H 0.483 2.872 2.248
H 1.634 3.714 1.147
H 0.890 2.281 -2.727
H -0.602 0.282 -2.815
H -0.521 -2.114 1.317
H -2.186 -4.135 0.907
H -3.202 -4.036 -1.514

C#CC[C@@H]1COC(=O)[C@H]1C(=C)C

Bonds of each atom but hydrogen, with their lengths:
C1: C2 1.205, H13 1.062
C2: C1 1.205, C3 1.463
C3: C2 1.463, C4 1.528, H14 1.091, H15 1.091
C4: C3 1.528, C5 1.523, C9 1.530, H16 1.092
C5: C4 1.523, O6 1.438, H17 1.091, H18 1.087
O6: C5 1.438, C7 1.356
C7: O6 1.356, O8 1.196, C9 1.522
O8: C7 1.196
C9: C4 1.530, C7 1.522, C10 1.501, H19 1.095
C10: C9 1.501, C11 1.334, C12 1.499
C11: C10 1.334, H20 1.082, H21 1.082
C12: C10 1.499, H22 1.087, H23 1.092, H24 1.090

Angles: C1–C2–C3 178°, C2–C3–C4 113°, C3–C4–C5 115°, C3–C4–C9 115°, C5–C4–C9 101°, C4–C5–O6 105°, C5–O6–C7 110°, O6–C7–O8 122°, O6–C7–C9 109°, O8–C7–C9 128°, C4–C9–C7 102°, C4–C9–C10 116°, C7–C9–C10 115°, C9–C10–C11 120°, C9–C10–C12 117°, C11–C10–C12 123°

24
C#CC[C@@H]1COC(=O)[C@H]1C(=C)C
C 2.005 2.840 -0.556
C 1.949 1.638 -0.613
C 1.839 0.181 -0.679
C 0.409 -0.300 -0.918
C -0.231 0.207 -2.204
O -1.649 0.132 -1.979
C -1.912 0.121 -0.649
O -3.027 0.085 -0.219
C -0.604 0.172 0.127
C -0.604 -0.591 1.420
C -0.085 -0.039 2.518
C -1.172 -1.978 1.405
H 2.071 3.899 -0.507
H 2.198 -0.245 0.259
H 2.491 -0.193 -1.470
H 0.419 -1.392 -0.936
H 0.040 1.246 -2.399
H -0.005 -0.400 -3.077
H -0.418 1.232 0.329
H -0.046 -0.583 3.452
H 0.304 0.971 2.510
H -1.038 -2.461 2.370
H -0.694 -2.599 0.645
H -2.237 -1.945 1.173

O=C(OCCO)OCc1ccc([N+](=O)[O-])cc1

Bonds of each atom but hydrogen, with their lengths:
O1: C2 1.204
C2: O1 1.204, O3 1.330, O7 1.335
O3: C2 1.330, C4 1.440
C4: O3 1.440, C5 1.506, H18 1.088, H19 1.089
C5: C4 1.506, O6 1.412, H20 1.087, H21 1.094
O6: C5 1.412, H22 0.959
O7: C2 1.335, C8 1.440
C8: O7 1.440, C9 1.502, H23 1.086, H24 1.086
C9: C8 1.502, C10 1.395, C17 1.393
C10: C9 1.395, C11 1.387, H25 1.083
C11: C10 1.387, C12 1.386, H26 1.078
C12: C11 1.386, N13 1.469, C16 1.386
N13: C12 1.469, O14 1.222, O15 1.223
O14: N13 1.222
O15: N13 1.223
C16: C12 1.386, C17 1.389, H27 1.078
C17: C9 1.393, C16 1.389, H28 1.081

Angles: O1–C2–O3 126°, O1–C2–O7 126°, O3–C2–O7 108°, C2–O3–C4 115°, O3–C4–C5 106°, C4–C5–O6 112°, C2–O7–C8 114°, O7–C8–C9 111°, C8–C9–C10 120°, C8–C9–C17 121°, C10–C9–C17 120°, C9–C10–C11 121°, C10–C11–C12 118°, C11–C12–N13 119°, C11–C12–C16 123°, N13–C12–C16 119°, C12–N13–O14 118°, C12–N13–O15 118°, O14–N13–O15 125°, C12–C16–C17 118°, C9–C17–C16 120°

28
O=C(OCCO)OCc1ccc([N+](=O)[O-])cc1
O -0.976 1.568 0.936
C 0.212 1.584 0.743
O 1.153 1.663 1.679
C 0.652 1.779 3.024
C 1.868 1.874 3.908
O 2.630 3.031 3.637
O 0.817 1.530 -0.446
C -0.080 1.372 -1.562
C -0.467 -0.068 -1.746
C 0.427 -0.951 -2.352
C 0.100 -2.289 -2.516
C -1.138 -2.720 -2.066
N -1.498 -4.134 -2.239
O -0.671 -4.869 -2.758
O -2.602 -4.489 -1.852
C -2.049 -1.869 -1.461
C -1.702 -0.534 -1.301
H 0.039 2.675 3.096
H 0.047 0.905 3.261
H 1.546 1.946 4.944
H 2.471 0.968 3.798
H 2.908 2.984 2.720
H 0.492 1.731 -2.413
H -0.955 1.998 -1.412
H 1.388 -0.589 -2.695
H 0.774 -2.990 -2.982
H -2.999 -2.254 -1.126
H -2.385 0.148 -0.815